Conformers of O=C(C[C@@H]1CO1)SCOc1ccccc1, computed (isolated molecules, atoms numbered as in the SMILES, hydrogens last, ±0.1 kcal/mol)

conformer  shape                                                                                      energy above the lowest (kcal/mol)
1          O1-C2-C3-C4 50°; C2-C3-C4-C5 147°; O1-C2-S7-C8 1°; C2-S7-C8-O9 -171°; S7-C8-O9-C10 80°     0.00
2          O1-C2-C3-C4 -65°; C2-C3-C4-C5 -93°; O1-C2-S7-C8 2°; C2-S7-C8-O9 173°; S7-C8-O9-C10 80°     0.09
3          O1-C2-C3-C4 13°; C2-C3-C4-C5 -96°; O1-C2-S7-C8 3°; C2-S7-C8-O9 168°; S7-C8-O9-C10 79°      0.48
4          O1-C2-C3-C4 -117°; C2-C3-C4-C5 140°; O1-C2-S7-C8 2°; C2-S7-C8-O9 -177°; S7-C8-O9-C10 -78°  0.99
5          O1-C2-C3-C4 79°; C2-C3-C4-C5 -85°; O1-C2-S7-C8 -2°; C2-S7-C8-O9 -177°; S7-C8-O9-C10 -180°  1.50